Enthalpies of isomers (calculated, gas phase, 298.15 K)

C6H10O2 (±0.008 eV):

{"isomer": "C=COC/C=C/OC", "enthalpy_above_the_lowest_of_these_ev": 0.000}
{"isomer": "C=COC/C=C\\OC", "enthalpy_above_the_lowest_of_these_ev": 0.077}

C11H18F3NO2S (±0.012 eV):

{"isomer": "CC(C)[C@@H]1CSC[C@@H](/C=N/O)C[C@H]1OC(F)(F)F", "enthalpy_above_the_lowest_of_these_ev": 0.000}
{"isomer": "CC(C)[C@@H]1CSC[C@@H](/C=N\\O)C[C@@H]1OC(F)(F)F", "enthalpy_above_the_lowest_of_these_ev": 0.054}
{"isomer": "CC(C)[C@@H]1CSC[C@@H](/C=N/O)C[C@@H]1OC(F)(F)F", "enthalpy_above_the_lowest_of_these_ev": 0.063}
{"isomer": "CC(C)[C@@H]1CSC[C@@H](/C=N\\O)C[C@H]1OC(F)(F)F", "enthalpy_above_the_lowest_of_these_ev": 0.085}

C7H12O2 (±0.018 eV):

{"isomer": "C=C(/C=C/CCO)OC", "enthalpy_above_the_lowest_of_these_ev": 0.000}
{"isomer": "C=CCO[C@@H](C=C)CO", "enthalpy_above_the_lowest_of_these_ev": 0.353}
{"isomer": "C=CCOC/C=C/CO", "enthalpy_above_the_lowest_of_these_ev": 0.522}
{"isomer": "C=CCOC/C=C/OC", "enthalpy_above_the_lowest_of_these_ev": 0.736}

C8H16BFO3S (±0.01 eV):

{"isomer": "CO[C@@H]1C[C@@H](F)CC[C@H](CB(O)O)S1", "enthalpy_above_the_lowest_of_these_ev": 0.000}
{"isomer": "CO[C@@H]1C[C@@H](F)CC[C@@H](CB(O)O)S1", "enthalpy_above_the_lowest_of_these_ev": 0.007}
{"isomer": "CO[C@@H]1C[C@H](F)CC[C@H](CB(O)O)S1", "enthalpy_above_the_lowest_of_these_ev": 0.086}
{"isomer": "CO[C@@H]1C[C@H](F)CC[C@@H](CB(O)O)S1", "enthalpy_above_the_lowest_of_these_ev": 0.128}

C10H11NO4S (±0.011 eV):

{"isomer": "C[S@@](=O)[C@@H](O)/C=C/c1ccc([N+](=O)[O-])cc1", "enthalpy_above_the_lowest_of_these_ev": 0.000}
{"isomer": "C[S@@](=O)[C@H](O)/C=C/c1ccc([N+](=O)[O-])cc1", "enthalpy_above_the_lowest_of_these_ev": 0.029}
{"isomer": "C[S@@](=O)[C@@H](O)/C=C\\c1ccc([N+](=O)[O-])cc1", "enthalpy_above_the_lowest_of_these_ev": 0.095}
{"isomer": "C[S@@](=O)[C@H](O)/C=C\\c1ccc([N+](=O)[O-])cc1", "enthalpy_above_the_lowest_of_these_ev": 0.139}

C8H17ClN2O (±0.01 eV):

{"isomer": "CN(C)[C@@H]1CO[C@@H](CN)[C@H](Cl)C1", "enthalpy_above_the_lowest_of_these_ev": 0.000}
{"isomer": "CN(C)[C@@H]1CO[C@H](CN)[C@@H](Cl)C1", "enthalpy_above_the_lowest_of_these_ev": 0.011}
{"isomer": "CN(C)[C@@H]1CO[C@@H](CN)[C@@H](Cl)C1", "enthalpy_above_the_lowest_of_these_ev": 0.055}
{"isomer": "CN(C)[C@@H]1CO[C@H](CN)[C@H](Cl)C1", "enthalpy_above_the_lowest_of_these_ev": 0.145}

C7H15NO2Si (±0.009 eV):

{"isomer": "C[Si](C)(C)[C@@H](O)/C=C/C(N)=O", "enthalpy_above_the_lowest_of_these_ev": 0.000}
{"isomer": "C[Si](C)(C)[C@@H](O)/C=C\\C(N)=O", "enthalpy_above_the_lowest_of_these_ev": 0.002}

C8H15F2NO3S (±0.011 eV):

{"isomer": "C[C@@]1(C(F)F)CCC[C@H](S(N)(=O)=O)OC1", "enthalpy_above_the_lowest_of_these_ev": 0.000}
{"isomer": "C[C@@]1(C(F)F)CCC[C@@H](S(N)(=O)=O)OC1", "enthalpy_above_the_lowest_of_these_ev": 0.013}